Geometry (calculated, isolated molecules, Å, at the energy minimum)

**C=C(S)/C=C/CC(C)=O, C7H10OS**

Rotational constants (GHz): 3.209, 0.552, 0.491

19
C=C(S)/C=C/CC(C)=O C7H10OS
C -1.7135 1.8169 2.8625
C -1.6748 0.8675 1.9151
S -3.1292 -0.0961 1.6288
C -0.4432 0.5786 1.1835
C -0.2426 -0.4458 0.3486
C 1.0382 -0.6675 -0.3815
C 0.8512 -0.8056 -1.8837
C 2.1142 -0.8178 -2.7045
O -0.2448 -0.9090 -2.3852
H -2.6252 2.0548 3.3890
H -0.8140 2.3564 3.1260
H -3.0157 -0.1579 0.2962
H 0.3595 1.2894 1.3557
H -1.0307 -1.1651 0.1707
H 1.7547 0.1325 -0.1846
H 1.5200 -1.5938 -0.0478
H 1.8802 -1.0291 -3.7427
H 2.6051 0.1531 -2.6289
H 2.8108 -1.5615 -2.3174

**CC(=O)[C@H]1C[C@H](C(F)(F)F)CO1, C7H9F3O2**

Rotational constants (GHz): 2.110, 0.533, 0.497

21
CC(=O)[C@H]1C[C@H](C(F)(F)F)CO1 C7H9F3O2
C -0.1940 -2.7151 1.2436
C -0.9367 -1.6817 0.4432
O -2.1103 -1.4395 0.6147
C -0.1202 -0.9478 -0.6283
C -0.7401 0.3774 -1.0487
C -0.0958 1.3813 -0.0761
C 0.4792 2.5745 -0.7900
F -0.4603 3.2396 -1.4723
F 1.4353 2.2326 -1.6618
F 1.0281 3.4398 0.0746
C 0.9952 0.5618 0.6380
O 1.1686 -0.6200 -0.1308
H -0.8968 -3.2885 1.8393
H 0.3759 -3.3684 0.5839
H 0.5297 -2.2223 1.8921
H 0.0227 -1.6375 -1.4616
H -0.4598 0.6047 -2.0743
H -1.8221 0.3585 -0.9674
H -0.8196 1.7715 0.6360
H 1.9553 1.0668 0.6950
H 0.6659 0.3123 1.6511

**CS(=O)(=O)[C@H]1CCC[C@H](CN)N1, C7H16N2O2S**

Rotational constants (GHz): 1.278, 0.593, 0.482

28
CS(=O)(=O)[C@H]1CCC[C@H](CN)N1 C7H16N2O2S
C -0.4507 2.1238 -2.4756
S 0.8307 0.9296 -2.2534
O 0.5484 -0.1780 -3.1229
O 2.1001 1.5959 -2.3298
C 0.6303 0.3356 -0.5750
C 0.7950 1.4407 0.4547
C 0.5976 0.8582 1.8500
C -0.7606 0.1698 1.9346
C -0.9370 -0.8806 0.8445
C -0.1109 -2.1419 1.1044
N -0.3771 -3.1136 0.0479
N -0.6718 -0.2933 -0.4745
H -0.4380 2.3592 -3.5371
H -1.3953 1.6713 -2.1889
H -0.2313 3.0095 -1.8878
H 1.4798 -0.3622 -0.5020
H 0.0358 2.2068 0.2812
H 1.7763 1.8985 0.3426
H 1.4002 0.1491 2.0667
H 0.6662 1.6482 2.5978
H -0.8981 -0.2960 2.9115
H -1.5443 0.9211 1.8183
H -1.9873 -1.1866 0.8284
H 0.9541 -1.9084 1.0827
H -0.3376 -2.5093 2.1120
H 0.3160 -3.8475 0.0392
H -1.2755 -3.5560 0.1885
H -0.7151 -1.0438 -1.1582

**CS(=O)(=O)[C@H]1CCC[C@@H](CN)N1, C7H16N2O2S**

Rotational constants (GHz): 1.248, 0.573, 0.445

28
CS(=O)(=O)[C@H]1CCC[C@@H](CN)N1 C7H16N2O2S
C 1.5267 -2.6675 -0.6923
S 2.0680 -1.5745 0.5846
O 1.6099 -2.1098 1.8365
O 3.4616 -1.2921 0.3910
C 1.1600 -0.0562 0.3111
C 1.4612 0.5712 -1.0411
C 0.6313 1.8414 -1.2057
C -0.8479 1.5472 -0.9804
C -1.0589 0.8836 0.3696
C -2.5088 0.5107 0.6133
N -2.6491 -0.0911 1.9373
N -0.2526 -0.3319 0.4460
H 1.9389 -3.6387 -0.4290
H 0.4409 -2.6921 -0.6858
H 1.9177 -2.3351 -1.6485
H 1.5644 0.5857 1.1118
H 2.5274 0.7773 -1.1187
H 1.1890 -0.1355 -1.8280
H 0.7936 2.2656 -2.1964
H 0.9661 2.5875 -0.4797
H -1.4333 2.4666 -1.0325
H -1.2143 0.8729 -1.7594
H -0.7527 1.6000 1.1534
H -3.1336 1.3979 0.4625
H -2.7968 -0.2331 -0.1302
H -3.5272 -0.5819 2.0222
H -2.6380 0.6204 2.6558
H -0.4433 -0.7887 1.3327

**Fc1ccc(C[C@H](F)S)cc1, C8H8F2S**

Rotational constants (GHz): 1.941, 0.516, 0.480

19
Fc1ccc(C[C@H](F)S)cc1 C8H8F2S
F -1.1032 3.2632 1.8970
C -0.7863 2.2141 1.1212
C 0.3724 2.2641 0.3707
C 0.6886 1.1703 -0.4287
C -0.1383 0.0491 -0.4802
C 0.2333 -1.1345 -1.3291
C 0.7154 -2.3440 -0.5392
F -0.3577 -2.8553 0.1801
S 2.1184 -2.0455 0.5390
C -1.3026 0.0401 0.2912
C -1.6341 1.1210 1.0978
H 1.0044 3.1382 0.4143
H 1.5942 1.1912 -1.0201
H 1.0234 -0.8595 -2.0268
H -0.6271 -1.4647 -1.9138
H 1.0422 -3.1309 -1.2188
H 1.6381 -0.9179 1.0787
H -1.9504 -0.8244 0.2675
H -2.5307 1.1255 1.6991